## Bond dissociation enthalpy by substituent, computed (gas phase, 298.15 K, from a machine-learned potential, ±0.6 kcal/mol)

substituent: molecule, product, bond dissociation enthalpy (kcal/mol)
amino: NC(=O)COC(=O)c1cccc(N)c1, NC(=O)COC(=O)c1[c]ccc(N)c1 + [H], 113.7
carboxy: NC(=O)COC(=O)c1cccc(C(=O)O)c1, NC(=O)COC(=O)c1[c]ccc(C(=O)O)c1 + [H], 113.7
H: NC(=O)COC(=O)c1ccccc1, NC(=O)COC(=O)c1[c]cccc1 + [H], 112.8
ethynyl: C#Cc1cccc(C(=O)OCC(N)=O)c1, C#Cc1cc[c]c(C(=O)OCC(N)=O)c1 + [H], 113.3
aminomethyl: NCc1cccc(C(=O)OCC(N)=O)c1, NCc1cc[c]c(C(=O)OCC(N)=O)c1 + [H], 113.3
isopropyl: CC(C)c1cccc(C(=O)OCC(N)=O)c1, CC(C)c1cc[c]c(C(=O)OCC(N)=O)c1 + [H], 112.9
vinyl: C=Cc1cccc(C(=O)OCC(N)=O)c1, C=Cc1cc[c]c(C(=O)OCC(N)=O)c1 + [H], 113.2
ethyl: CCc1cccc(C(=O)OCC(N)=O)c1, CCc1cc[c]c(C(=O)OCC(N)=O)c1 + [H], 113.0
dimethylamino: CN(C)c1cccc(C(=O)OCC(N)=O)c1, CN(C)c1cc[c]c(C(=O)OCC(N)=O)c1 + [H], 113.9
carbamoyl: NC(=O)COC(=O)c1cccc(C(N)=O)c1, NC(=O)COC(=O)c1[c]ccc(C(N)=O)c1 + [H], 113.3
nitro: NC(=O)COC(=O)c1cccc([N+](=O)[O-])c1, NC(=O)COC(=O)c1[c]ccc([N+](=O)[O-])c1 + [H], 114.4
tert-butyl: CC(C)(C)c1cccc(C(=O)OCC(N)=O)c1, CC(C)(C)c1cc[c]c(C(=O)OCC(N)=O)c1 + [H], 113.1